Conformers, computed (gas phase, atoms numbered as in the SMILES, hydrogens last, from a machine-learned potential, ±0.4 kJ/mol):

CO[C@H]1SC[C@H]2N[C@H](C(=O)[C@@H]3CCN(C(F)(F)F)CN3)[C@@H](N)[C@]21Cl:

| conformer | shape | energy above the lowest (kJ/mol) |
| --- | --- | --- |
| 1 | C1-O2-C3-S4 70°; N7-C8-C9-O10 -25°; C8-C9-C11-C12 177°; C13-N14-C15-F16 56°; C8-C21-N22-H43 178°; C9 on C11 axial; C15 on N14 equatorial; hydrogen bond N7-H···O10 2.19 Å; hydrogen bond N22-H···O2 2.11 Å | 0.0 |
| 2 | C1-O2-C3-S4 71°; N7-C8-C9-O10 -5°; C8-C9-C11-C12 -128°; C13-N14-C15-F16 -51°; C8-C21-N22-H43 63°; C9 on C11 axial; C15 on N14 axial; hydrogen bond N7-H···O10 2.19 Å; hydrogen bond N22-H···O2 2.23 Å | 6.7 |
| 3 | C1-O2-C3-S4 78°; N7-C8-C9-O10 -19°; C8-C9-C11-C12 -139°; C13-N14-C15-F16 -52°; C8-C21-N22-H43 -73°; C9 on C11 axial; C15 on N14 axial; hydrogen bond N22-H···N20 2.23 Å | 9.7 |
| 4 | C1-O2-C3-S4 64°; N7-C8-C9-O10 -7°; C8-C9-C11-C12 -87°; C13-N14-C15-F16 70°; C8-C21-N22-H43 69°; hydrogen bond N7-H···O10 2.18 Å; hydrogen bond N22-H···O2 2.20 Å | 12.8 |
| 5 | C1-O2-C3-S4 70°; N7-C8-C9-O10 -8°; C8-C9-C11-C12 -93°; C13-N14-C15-F16 57°; C8-C21-N22-H43 180°; C9 on C11 axial; C15 on N14 equatorial; hydrogen bond N7-H···O10 2.14 Å; hydrogen bond N22-H···O2 2.11 Å | 12.9 |

CO[C@H]1SC[C@H]2N[C@@H](C(=O)[C@H]3CCN(C(F)(F)F)CN3)[C@H](N)[C@@]21Cl:

| conformer | shape | energy above the lowest (kJ/mol) |
| --- | --- | --- |
| 1 | C1-O2-C3-S4 65°; N7-C8-C9-O10 7°; C8-C9-C11-C12 -117°; C13-N14-C15-F16 -171°; C8-C21-N22-H43 173° | 0.0 |
| 2 | C1-O2-C3-S4 170°; N7-C8-C9-O10 151°; C8-C9-C11-C12 99°; C13-N14-C15-F16 -64°; C8-C21-N22-H43 -65°; C9 on C11 equatorial; C15 on N14 equatorial | 2.4 |
| 3 | C1-O2-C3-S4 66°; N7-C8-C9-O10 157°; C8-C9-C11-C12 -57°; C13-N14-C15-F16 177°; C8-C21-N22-H43 -67°; C9 on C11 equatorial; C15 on N14 equatorial; hydrogen bond N20-H···N7 2.19 Å | 10.5 |
| 4 | C1-O2-C3-S4 170°; N7-C8-C9-O10 169°; C8-C9-C11-C12 -170°; C13-N14-C15-F16 60°; C8-C21-N22-H43 173°; C9 on C11 equatorial; C15 on N14 axial; hydrogen bond N20-H···N7 2.16 Å | 11.8 |
| 5 | C1-O2-C3-S4 169°; N7-C8-C9-O10 -152°; C8-C9-C11-C12 -179°; C13-N14-C15-F16 -59°; C8-C21-N22-H43 71°; C9 on C11 equatorial; C15 on N14 axial; hydrogen bond N20-H···N7 2.08 Å | 19.6 |

CO[C@H]1SC[C@H]2N[C@@H](C(=O)[C@@H]3CCN(C(F)(F)F)CN3)[C@@H](N)[C@]21Cl:

| conformer | shape | energy above the lowest (kJ/mol) |
| --- | --- | --- |
| 1 | C1-O2-C3-S4 70°; N7-C8-C9-O10 -158°; C8-C9-C11-C12 -89°; C13-N14-C15-F16 63°; C8-C21-N22-H43 178°; C9 on C11 equatorial; C15 on N14 equatorial; hydrogen bond N22-H···O2 2.22 Å | 0.0 |
| 2 | C1-O2-C3-S4 70°; N7-C8-C9-O10 10°; C8-C9-C11-C12 109°; C13-N14-C15-F16 64°; C8-C21-N22-H43 -80°; C9 on C11 equatorial; C15 on N14 equatorial; hydrogen bond N22-H···O2 2.07 Å | 5.2 |
| 3 | C1-O2-C3-S4 160°; N7-C8-C9-O10 173°; C8-C9-C11-C12 -67°; C13-N14-C15-F16 179°; C8-C21-N22-H43 170°; C9 on C11 equatorial; C15 on N14 axial; hydrogen bond N22-H···O2 2.10 Å; hydrogen bond N22-H···O10 2.27 Å | 9.9 |
| 4 | C1-O2-C3-S4 154°; N7-C8-C9-O10 27°; C8-C9-C11-C12 -71°; C13-N14-C15-F16 -71°; C8-C21-N22-H43 43°; hydrogen bond N7-H···O10 2.19 Å; hydrogen bond N20-H···O10 2.12 Å; hydrogen bond N22-H···O2 2.16 Å | 14.7 |
| 5 | C1-O2-C3-S4 155°; N7-C8-C9-O10 23°; C8-C9-C11-C12 -50°; C13-N14-C15-F16 68°; C8-C21-N22-H43 43°; hydrogen bond N7-H···O10 2.18 Å; hydrogen bond N22-H···O2 2.16 Å | 19.7 |

C[P@](C#Cc1onnc1F)CCl:

| conformer | shape | energy above the lowest (kJ/mol) |
| --- | --- | --- |
| 1 | C1-P2-C11-Cl12 48° | 0.0 |
| 2 | C1-P2-C11-Cl12 -73° | 1.3 |
| 3 | C1-P2-C11-Cl12 -73° | 1.4 |
| 4 | C1-P2-C11-Cl12 173° | 5.8 |
| 5 | C1-P2-C11-Cl12 173° | 6.4 |

CC(C)[C@]12CC[C@H](/C=N/c3nnno3)C[C@@H]1OCOC2:

| conformer | shape | energy above the lowest (kJ/mol) |
| --- | --- | --- |
| 1 | C1-C2-C4-C5 171°; C6-C7-C8-N9 -2°; C8-N9-C10-N11 -36°; C2 on C4 axial; C20 on C4 equatorial; C8 on C7 equatorial; O17 on C16 equatorial; C2 on C4 axial; C5 on C4 equatorial; C15 on C16 equatorial | 0.0 |
| 2 | C1-C2-C4-C5 168°; C6-C7-C8-N9 -121°; C8-N9-C10-N11 -36°; C2 on C4 axial; C20 on C4 equatorial; C8 on C7 equatorial; O17 on C16 equatorial; C2 on C4 axial; C5 on C4 equatorial; C15 on C16 equatorial | 0.4 |
| 3 | C1-C2-C4-C5 168°; C6-C7-C8-N9 111°; C8-N9-C10-N11 35°; C2 on C4 axial; C20 on C4 equatorial; C8 on C7 equatorial; O17 on C16 equatorial; C2 on C4 axial; C5 on C4 equatorial; C15 on C16 equatorial | 0.6 |
| 4 | C1-C2-C4-C5 174°; C6-C7-C8-N9 -6°; C8-N9-C10-N11 156°; C2 on C4 axial; C20 on C4 equatorial; C8 on C7 equatorial; O17 on C16 equatorial; C2 on C4 axial; C5 on C4 equatorial; C15 on C16 equatorial | 7.1 |
| 5 | C1-C2-C4-C5 178°; C6-C7-C8-N9 119°; C8-N9-C10-N11 -154°; C2 on C4 axial; C20 on C4 equatorial; C8 on C7 equatorial; O17 on C16 equatorial; C2 on C4 axial; C5 on C4 equatorial; C15 on C16 equatorial | 8.0 |

CC(C)[C@]12CC[C@H](/C=N\c3nnno3)C[C@H]1OCOC2:

| conformer | shape | energy above the lowest (kJ/mol) |
| --- | --- | --- |
| 1 | C1-C2-C4-C5 -171°; C6-C7-C8-N9 102°; C8-N9-C10-N11 -54° | 0.0 |
| 2 | C1-C2-C4-C5 -173°; C6-C7-C8-N9 -39°; C8-N9-C10-N11 -73° | 3.8 |
| 3 | C1-C2-C4-C5 74°; C6-C7-C8-N9 135°; C8-N9-C10-N11 -80° | 10.6 |
| 4 | C1-C2-C4-C5 -74°; C6-C7-C8-N9 132°; C8-N9-C10-N11 53° | 10.8 |